Geometry and vibrations (computed, isolated molecules, Å, at the energy minimum)

**CN(C)[C@H]1CC[C@H](CCO)C[C@H](N[C@@H](F)S(N)(=O)=O)C1, C12H26FN3O3S**

Harmonic vibrations (cm^-1): 36, 66, 75, 85, 87, 107, 126, 137, 164, 167, 181, 198, 207, 220, 242, 258, 263, 272, 283, 304, 316, 334, 349, 353, 392, 412, 428, 440, 454, 462, 483, 491, 521, 559, 575, 598, 650, 700, 714, 737, 774, 814, 830, 853, 858, 883, 893, 913, 942, 956, 980, 991, 1006, 1024, 1055, 1064, 1072, 1079, 1097, 1112, 1116, 1123, 1126, 1146, 1159, 1180, 1194, 1202, 1214, 1228, 1252, 1268, 1273, 1297, 1302, 1310, 1311, 1328, 1338, 1364, 1370, 1378, 1384, 1390, 1395, 1404, 1413, 1416, 1420, 1433, 1436, 1445, 1452, 1475, 1476, 1488, 1490, 1496, 1501, 1509, 1510, 1514, 1517, 1528, 1577, 1628, 2972, 2977, 2996, 2998, 3011, 3018, 3025, 3035, 3037, 3044, 3054, 3073, 3077, 3078, 3080, 3082, 3088, 3091, 3096, 3121, 3125, 3129, 3242, 3504, 3633, 3843
Zero-point energy: 252.8 kcal/mol
Entropy at 298.15 K (vibrations below 60 cm^-1 counted as 60): 618.7 J/(mol K)
Rotational constants (GHz): 0.372, 0.282, 0.200

46
CN(C)[C@H]1CC[C@H](CCO)C[C@H](N[C@@H](F)S(N)(=O)=O)C1 C12H26FN3O3S
C -0.6683 -2.8455 2.0447
N -1.2971 -1.5404 1.8839
C -2.7454 -1.6656 1.9313
C -0.7981 -0.8259 0.6968
C -1.1529 -1.4339 -0.6619
C -0.1462 -1.0103 -1.7349
C -0.4281 0.3201 -2.4375
C 0.6388 0.5758 -3.5155
C 2.0766 0.7809 -3.0632
O 2.3112 2.0508 -2.4485
C -0.7082 1.5618 -1.5477
C -0.3391 1.5854 -0.0617
N 1.1016 1.3701 0.1036
C 1.7368 1.6900 1.3152
F 1.1043 2.7065 2.0273
S 2.0230 0.3591 2.5585
N 0.6900 0.0778 3.4175
O 2.3260 -0.8295 1.8261
O 2.9731 0.9508 3.4439
C -1.1856 0.6435 0.7894
H 0.4144 -2.7324 2.0120
H -0.9472 -3.2540 3.0153
H -0.9726 -3.5679 1.2767
H -3.1386 -2.3060 1.1305
H -3.2134 -0.6865 1.8534
H -3.0342 -2.1051 2.8849
H 0.2873 -0.8879 0.7774
H -1.1248 -2.5217 -0.5807
H -2.1711 -1.1657 -0.9606
H -0.1209 -1.7731 -2.5176
H 0.8457 -0.9980 -1.2794
H -1.3521 0.1597 -3.0022
H 0.3420 1.4395 -4.1202
H 0.6390 -0.2823 -4.1942
H 2.3659 0.0463 -2.3151
H 2.7464 0.6634 -3.9175
H 2.1624 2.7353 -3.1033
H -0.2384 2.4288 -2.0149
H -1.7811 1.7634 -1.5705
H -0.5969 2.5960 0.2735
H 1.6009 1.7968 -0.6670
H 2.7613 2.0028 1.1139
H -0.0733 -0.4541 2.9831
H 0.4289 0.8327 4.0314
H -2.2284 0.7871 0.4942
H -1.1135 0.9614 1.8298

**CN(C)[C@H]1CC[C@H](CCO)C[C@@H](N[C@H](F)S(N)(=O)=O)C1, C12H26FN3O3S**

Harmonic vibrations (cm^-1): 26, 48, 53, 70, 72, 88, 103, 132, 140, 158, 185, 199, 208, 226, 251, 254, 261, 275, 284, 305, 324, 337, 341, 357, 384, 405, 429, 442, 451, 465, 472, 483, 497, 513, 548, 575, 592, 635, 676, 715, 760, 808, 834, 840, 860, 879, 906, 924, 932, 969, 1013, 1025, 1046, 1060, 1066, 1072, 1079, 1092, 1096, 1107, 1116, 1119, 1133, 1155, 1165, 1173, 1189, 1190, 1198, 1205, 1249, 1251, 1276, 1279, 1299, 1307, 1309, 1318, 1335, 1338, 1350, 1353, 1358, 1379, 1388, 1394, 1401, 1405, 1414, 1418, 1423, 1445, 1465, 1473, 1478, 1486, 1487, 1488, 1493, 1504, 1510, 1515, 1516, 1525, 1534, 1596, 2949, 2958, 3003, 3007, 3010, 3017, 3022, 3025, 3029, 3039, 3044, 3047, 3067, 3068, 3070, 3072, 3073, 3077, 3087, 3095, 3119, 3125, 3518, 3523, 3638, 3811
Zero-point energy: 251.9 kcal/mol
Entropy at 298.15 K (vibrations below 60 cm^-1 counted as 60): 632.9 J/(mol K)
Rotational constants (GHz): 0.411, 0.206, 0.162

46
CN(C)[C@H]1CC[C@H](CCO)C[C@@H](N[C@H](F)S(N)(=O)=O)C1 C12H26FN3O3S
C -1.1545 -1.9519 3.4443
N 0.0829 -1.2826 3.0837
C 1.2130 -1.9982 3.6460
C 0.2357 -1.0398 1.6429
C 0.0239 -2.2759 0.7597
C 0.5917 -2.1037 -0.6509
C -0.3945 -1.5308 -1.6739
C 0.3014 -1.2051 -3.0055
C 1.0204 0.1266 -3.0976
O 2.1239 0.1623 -2.2049
C -1.2272 -0.3486 -1.1520
C -0.4989 0.6104 -0.2053
N -1.0581 1.9646 -0.4011
C -0.3375 3.0222 0.2283
F -1.2214 3.9226 0.7607
S 0.6494 3.9191 -1.0068
N -0.4089 4.3687 -2.1550
O 1.1705 5.0996 -0.4095
O 1.5079 2.9291 -1.5769
C -0.6199 0.1633 1.2538
H -1.1925 -2.9993 3.1121
H -2.0107 -1.4282 3.0239
H -1.2568 -1.9420 4.5287
H 2.1366 -1.4721 3.4100
H 1.3008 -3.0341 3.2857
H 1.1075 -2.0338 4.7298
H 1.2800 -0.7374 1.5116
H 0.5249 -3.1180 1.2413
H -1.0382 -2.5354 0.7141
H 1.4834 -1.4769 -0.6143
H 0.9221 -3.0723 -1.0318
H -1.1101 -2.3289 -1.8950
H 1.0071 -2.0042 -3.2460
H -0.4524 -1.2026 -3.7981
H 1.3646 0.2701 -4.1263
H 0.3307 0.9442 -2.8685
H 2.3404 1.0888 -2.0650
H -1.5976 0.2213 -2.0063
H -2.1109 -0.7284 -0.6320
H 0.5515 0.6717 -0.4929
H -2.0161 2.0070 -0.0730
H 0.3687 2.7096 1.0028
H -0.9345 3.5819 -2.5131
H -0.9916 5.1377 -1.8555
H -1.6762 -0.0450 1.4525
H -0.3306 0.9743 1.9256